**Conformers of OB(O)OCOc1ccccc1 (calculated, isolated molecules, atoms numbered as in the SMILES, hydrogens last, machine-learned potential, ±0.1 kcal/mol)**

conformer: shape | energy above the lowest (kcal/mol)
1: H13-O1-B2-O3 2°; O1-B2-O3-H14 -179°; O1-B2-O4-C5 8°; B2-O4-C5-O6 86°; O4-C5-O6-C7 74° | 0.00
2: H13-O1-B2-O3 -1°; O1-B2-O3-H14 179°; O1-B2-O4-C5 -2°; B2-O4-C5-O6 -129°; O4-C5-O6-C7 76° | 0.60
3: H13-O1-B2-O3 168°; O1-B2-O3-H14 -4°; O1-B2-O4-C5 -12°; B2-O4-C5-O6 57°; O4-C5-O6-C7 75° | 0.78